## Bond strengths (calculated, gas phase, 298.15 K, machine-learned potential, ±0.5 kcal/mol)

### CC1CNCCO1

| bond | radicals formed | bond dissociation enthalpy (kcal/mol) |
| --- | --- | --- |
| C-C | [CH3] + [CH]1CNCCO1 | 89.9 |
| C-H | CC1CN[CH]CO1 + [H] | 92.9 |
| C-H | CC1[CH]NCCO1 + [H] | 93.0 |
| N-H | CC1C[N]CCO1 + [H] | 94.6 |
| C-H | C[C]1CNCCO1 + [H] | 95.8 |
| C-H | CC1CNC[CH]O1 + [H] | 96.9 |
| C-H | [CH2]C1CNCCO1 + [H] | 102.8 |

### CCC1CN(C)CCO1

| bond | radicals formed | bond dissociation enthalpy (kcal/mol) |
| --- | --- | --- |
| C-N | CCC1C[N]CCO1 + [CH3] | 80.2 |
| C-C | [CH2]C + CN1C[CH]OCC1 | 88.7 |
| C-C | [CH3] + [CH2]C1CN(C)CCO1 | 90.7 |
| C-H | CCC1CN(C)[CH]CO1 + [H] | 93.1 |
| C-H | [CH2]N1CCOC(CC)C1 + [H] | 93.1 |
| C-H | CCC1[CH]N(C)CCO1 + [H] | 93.1 |
| C-H | CC[C]1CN(C)CCO1 + [H] | 96.2 |
| C-H | CCC1CN(C)C[CH]O1 + [H] | 98.2 |
| C-H | C[CH]C1CN(C)CCO1 + [H] | 100.0 |
| C-H | [CH2]CC1CN(C)CCO1 + [H] | 101.6 |

### CCC1CN(S)CCO1

| bond | radicals formed | bond dissociation enthalpy (kcal/mol) |
| --- | --- | --- |
| N-S | CCC1C[N]CCO1 + [SH] | 62.5 |
| S-H | CCC1CN([S])CCO1 + [H] | 70.8 |
| C-C | [CH2]C + SN1C[CH]OCC1 | 88.9 |
| C-C | [CH3] + [CH2]C1CN(S)CCO1 | 90.8 |
| C-H | CCC1CN(S)[CH]CO1 + [H] | 95.3 |
| C-H | CC[C]1CN(S)CCO1 + [H] | 96.3 |
| C-H | CCC1[CH]N(S)CCO1 + [H] | 96.9 |
| C-H | CCC1CN(S)C[CH]O1 + [H] | 97.7 |
| C-H | C[CH]C1CN(S)CCO1 + [H] | 100.0 |
| C-H | [CH2]CC1CN(S)CCO1 + [H] | 101.7 |

### CCC1CNCCO1

| bond | radicals formed | bond dissociation enthalpy (kcal/mol) |
| --- | --- | --- |
| C-C | [CH2]C + [CH]1CNCCO1 | 88.8 |
| C-C | [CH3] + [CH2]C1CNCCO1 | 90.6 |
| C-H | CCC1CN[CH]CO1 + [H] | 92.9 |
| C-H | CCC1[CH]NCCO1 + [H] | 93.4 |
| N-H | CCC1C[N]CCO1 + [H] | 94.5 |
| C-H | CC[C]1CNCCO1 + [H] | 96.0 |
| C-H | CCC1CNC[CH]O1 + [H] | 96.9 |
| C-H | C[CH]C1CNCCO1 + [H] | 100.0 |
| C-H | [CH2]CC1CNCCO1 + [H] | 101.9 |

### CCN1CCOC(C)C1

| bond | radicals formed | bond dissociation enthalpy (kcal/mol) |
| --- | --- | --- |
| C-N | [CH2]C + CC1C[N]CCO1 | 80.1 |
| C-C | [CH3] + [CH2]N1CCOC(C)C1 | 81.9 |
| C-C | CCN1C[CH]OCC1 + [CH3] | 89.7 |
| C-H | C[CH]N1CCOC(C)C1 + [H] | 92.5 |
| C-H | CCN1[CH]COC(C)C1 + [H] | 93.1 |
| C-H | CCN1[CH]C(C)OCC1 + [H] | 93.1 |
| C-H | CCN1CCO[C](C)C1 + [H] | 95.9 |
| C-H | CCN1C[CH]OC(C)C1 + [H] | 97.1 |
| C-H | [CH2]CN1CCOC(C)C1 + [H] | 101.1 |
| C-H | [CH2]C1CN(CC)CCO1 + [H] | 102.8 |

### CCN1CCOC(O)C1

| bond | radicals formed | bond dissociation enthalpy (kcal/mol) |
| --- | --- | --- |
| C-N | [CH2]C + OC1C[N]CCO1 | 81.8 |
| C-C | [CH3] + [CH2]N1CCOC(O)C1 | 83.3 |
| C-H | C[CH]N1CCOC(O)C1 + [H] | 93.2 |
| C-H | CCN1[CH]C(O)OCC1 + [H] | 93.7 |
| C-H | CCN1[CH]COC(O)C1 + [H] | 94.2 |
| C-H | CCN1CCO[C](O)C1 + [H] | 95.9 |
| C-H | CCN1C[CH]OC(O)C1 + [H] | 96.6 |
| C-O | CCN1C[CH]OCC1 + [OH] | 100.5 |
| C-H | [CH2]CN1CCOC(O)C1 + [H] | 101.2 |
| O-H | CCN1CCOC([O])C1 + [H] | 104.9 |

### CCN1CCOCC1

| bond | radicals formed | bond dissociation enthalpy (kcal/mol) |
| --- | --- | --- |
| C-N | [CH2]C + C1COCC[N]1 | 80.1 |
| C-C | [CH3] + [CH2]N1CCOCC1 | 82.0 |
| C-H | C[CH]N1CCOCC1 + [H] | 92.5 |
| C-H | CCN1[CH]COCC1 + [H] | 93.2 |
| C-H | CCN1C[CH]OCC1 + [H] | 96.9 |
| C-H | [CH2]CN1CCOCC1 + [H] | 101.1 |

### CN(C)C1CNCCO1

| bond | radicals formed | bond dissociation enthalpy (kcal/mol) |
| --- | --- | --- |
| C-N | [CH3] + C[N]C1CNCCO1 | 79.3 |
| C-N | C[N]C + [CH]1CNCCO1 | 81.7 |
| C-H | CN(C)C1[CH]NCCO1 + [H] | 91.6 |
| C-H | CN(C)C1CN[CH]CO1 + [H] | 92.9 |
| C-H | CN(C)[C]1CNCCO1 + [H] | 93.6 |
| C-H | [CH2]N(C)C1CNCCO1 + [H] | 93.8 |
| N-H | CN(C)C1C[N]CCO1 + [H] | 94.5 |
| C-H | CN(C)C1CNC[CH]O1 + [H] | 96.5 |